Conformers, computed (isolated molecules, atoms numbered as in the SMILES, hydrogens last, from a machine-learned potential, ±0.1 kcal/mol)

NCNC(=O)Nc1ccc(N)cc1:

conformer: shape, relative energy (kcal/mol)
- 1: H14-N1-C2-N3 58°; N1-C2-N3-C4 65°; C2-N3-C4-O5 8°; N3-C4-N6-C7 4°; C4-N6-C7-C8 -61°, 0.00
- 2: H14-N1-C2-N3 -177°; N1-C2-N3-C4 76°; C2-N3-C4-O5 152°; N3-C4-N6-C7 -179°; C4-N6-C7-C8 -10°; hydrogen bond N6-H···N1 2.06 Å, 0.38
- 3: H14-N1-C2-N3 -60°; N1-C2-N3-C4 65°; C2-N3-C4-O5 9°; N3-C4-N6-C7 -180°; C4-N6-C7-C8 -4°, 0.97
- 4: H14-N1-C2-N3 167°; N1-C2-N3-C4 72°; C2-N3-C4-O5 11°; N3-C4-N6-C7 178°; C4-N6-C7-C8 10°, 1.57
- 5: H14-N1-C2-N3 -166°; N1-C2-N3-C4 -174°; C2-N3-C4-O5 10°; N3-C4-N6-C7 -179°; C4-N6-C7-C8 178°, 3.28

C#CC[C@@H](CC=O)C(=C)C:

- 1: C2-C3-C4-C5 -60°; C3-C4-C5-C6 -69°; C4-C5-C6-O7 -4°; C3-C4-C8-C9 -106°, 0.00
- 2: C2-C3-C4-C5 -179°; C3-C4-C5-C6 -71°; C4-C5-C6-O7 -3°; C3-C4-C8-C9 127°, 0.57
- 3: C2-C3-C4-C5 178°; C3-C4-C5-C6 179°; C4-C5-C6-O7 -129°; C3-C4-C8-C9 120°, 0.88
- 4: C2-C3-C4-C5 175°; C3-C4-C5-C6 -72°; C4-C5-C6-O7 -4°; C3-C4-C8-C9 -25°, 1.28
- 5: C2-C3-C4-C5 63°; C3-C4-C5-C6 -179°; C4-C5-C6-O7 111°; C3-C4-C8-C9 115°, 1.54

CC(=O)[C@@H](O)c1n[nH]c(B(O)O)n1:

- 1: C1-C2-C4-O5 -177°; C2-C4-O5-H18 1°; C2-C4-C6-N7 123°; N8-C9-B10-O11 178°; C9-B10-O11-H20 -1°; hydrogen bond O5-H···O3 1.98 Å, 0.00
- 2: C1-C2-C4-O5 175°; C2-C4-O5-H18 7°; C2-C4-C6-N7 126°; N8-C9-B10-O11 179°; C9-B10-O11-H20 0°; hydrogen bond O5-H···O3 1.98 Å, 0.23
- 3: C1-C2-C4-O5 -34°; C2-C4-O5-H18 100°; C2-C4-C6-N7 85°; N8-C9-B10-O11 0°; C9-B10-O11-H20 180°; hydrogen bond O5-H···N13 2.14 Å, 8.31

NC(N)C(=O)OCBr:

- 1: H9-N1-C2-N3 58°; N1-C2-N3-H12 63°; N1-C2-C4-O5 -119°; C2-C4-O6-C7 -178°; C4-O6-C7-Br8 87°, 0.00
- 2: H9-N1-C2-N3 -60°; N1-C2-N3-H12 -58°; N1-C2-C4-O5 5°; C2-C4-O6-C7 179°; C4-O6-C7-Br8 -175°, 1.65
- 3: H9-N1-C2-N3 171°; N1-C2-N3-H12 -52°; N1-C2-C4-O5 102°; C2-C4-O6-C7 177°; C4-O6-C7-Br8 -175°, 2.14
- 4: H9-N1-C2-N3 56°; N1-C2-N3-H12 70°; N1-C2-C4-O5 151°; C2-C4-O6-C7 -177°; C4-O6-C7-Br8 -178°, 2.21
- 5: H9-N1-C2-N3 58°; N1-C2-N3-H12 -58°; N1-C2-C4-O5 64°; C2-C4-O6-C7 180°; C4-O6-C7-Br8 -180°, 2.30

CC(=O)N[C@@H]1CC[C@@H](CF)C1=O:

- 1: C1-C2-N4-C5 -172°; C2-N4-C5-C6 -75°; C7-C8-C9-F10 58°, 0.00
- 2: C1-C2-N4-C5 173°; C2-N4-C5-C6 71°; C7-C8-C9-F10 54°, 0.40
- 3: C1-C2-N4-C5 -172°; C2-N4-C5-C6 -77°; C7-C8-C9-F10 -65°, 0.78
- 4: C1-C2-N4-C5 -174°; C2-N4-C5-C6 -76°; C7-C8-C9-F10 -65°, 0.78
- 5: C1-C2-N4-C5 174°; C2-N4-C5-C6 72°; C7-C8-C9-F10 -64°, 1.14

CC(=O)N[C@@H]1CC[C@H](CF)C1=O:

- 1: C1-C2-N4-C5 -174°; C2-N4-C5-C6 -78°; C7-C8-C9-F10 -51°, 0.00
- 2: C1-C2-N4-C5 -172°; C2-N4-C5-C6 -81°; C7-C8-C9-F10 -52°, 0.19
- 3: C1-C2-N4-C5 -171°; C2-N4-C5-C6 -78°; C7-C8-C9-F10 68°, 0.56
- 4: C1-C2-N4-C5 175°; C2-N4-C5-C6 74°; C7-C8-C9-F10 66°, 1.56
- 5: C1-C2-N4-C5 -172°; C2-N4-C5-C6 -75°; C7-C8-C9-F10 65°, 2.65